Proton affinities, computed (gas phase, 298.15 K, from a machine-learned potential, ±0.5 kcal/mol):

CCCS(=O)(=O)NCF

ion formed           atom  proton affinity (kcal/mol)
CCCS(=O)(=[OH+])NCF  O     189.9

CC(=O)NC1CS1

ion formed        atom  proton affinity (kcal/mol)
CC(=[OH+])NC1CS1  O     210.3

COC(=O)CC(C)(C)C(F)(F)F

ion formed                   atom  proton affinity (kcal/mol)
COC(=[OH+])CC(C)(C)C(F)(F)F  O     198.7
C[OH+]C(=O)CC(C)(C)C(F)(F)F  O     181.5

CC(=O)Nc1ccc(C(C)=O)[nH]1

ion formed                     atom  proton affinity (kcal/mol)
CC(=O)c1ccc(NC(C)=[OH+])[nH]1  O     206.8